**Heats of reaction, computed (gas phase, 298.15 K, machine-learned potential, ±0.7 kcal/mol)**

{"reaction": "C#CC1CN(NC(C)=O)CCO1 + C -> C#C + CC(=O)NN1CCOC(C)C1", "type": "exchange of groups with methane", "delta_h_kcal_per_mol": 1.7, "gibbs_energy_of_reaction_kcal_per_mol": 1.8}
{"reaction": "C#CC1CN(NC(C)=O)CCO1 + [H][H] -> C=CC1CN(NC(C)=O)CCO1", "type": "hydrogenation of the C#C bond to C=C", "delta_h_kcal_per_mol": -43.5, "gibbs_energy_of_reaction_kcal_per_mol": -34.6}
{"reaction": "C#CC1CN(NC(C)=O)CCO1 + O -> C#CC1CN(N)CCO1 + CC(=O)O", "type": "hydrolysis of the C(=O)-N bond", "delta_h_kcal_per_mol": 3.2, "gibbs_energy_of_reaction_kcal_per_mol": 1.9}
{"reaction": "C#CC1CN(NC(C)=O)CCO1 + ClCl -> C#CC1(Cl)CN(NC(C)=O)CCO1 + Cl", "type": "chlorination of a saturated carbon", "delta_h_kcal_per_mol": -28.2, "gibbs_energy_of_reaction_kcal_per_mol": -27.1}
{"reaction": "C#CC1CN(NC(C)=O)CCO1 + ClCl -> C#CC1OCCN(NC(C)=O)C1Cl + Cl", "type": "chlorination of a saturated carbon", "delta_h_kcal_per_mol": -29.5, "gibbs_energy_of_reaction_kcal_per_mol": -28.7}